# Isomers, computed (isolated molecules, 298.15 K)

## C3H3ClF3NO2 (±0.5 kcal/mol)

isomer: ΔH relative to the lowest isomer listed (kcal/mol)
- O=C(O)[C@@H](NCl)C(F)(F)F: 27.2
- O=C(O)[C@@H](Cl)NC(F)(F)F: 0.0
- O=[N+]([O-])[C@@H](Cl)CC(F)(F)F: 73.6

## C7H9F3O2 (±0.5 kcal/mol)

- CC(=O)O[C@@H]1CC[C@H]1C(F)(F)F: 6.9
- O=C(O)C[C@@H]1CC[C@H]1C(F)(F)F: 0.0
- FC(F)(F)O[C@@H]1CC[C@H]1[C@@H]1CO1: 46.7
- CO/C(=C/OC(F)(F)F)C1CC1: 51.5

## C7H9NO2 (±0.2 kcal/mol)

- CC(=O)C[C@@H]1O[C@@H]1CC#N: 0.3
- CC(=O)C[C@@H]1O[C@H]1CC#N: 0.0

## C6H13NSi (±0.4 kcal/mol)

- N[C@@H]1CCC=C[C@@H]1[SiH3]: 37.7
- CC(C)[SiH2]CCC#N: 26.9
- [SiH3][N@@]1C[C@@H]1C1CCC1: 61.9
- C=CCC/C([SiH3])=N/C: 61.8
- C[Si](C)(C)[C@@H]1C=C1N: 55.6
- NCC1=CCC[C@@H]1[SiH3]: 42.1
- CC(C)(C)[SiH2]CC#N: 23.3
- CC(C)C[SiH2]CC#N: 21.9
- C[C@@H](C#N)[Si](C)(C)C: 0.0
- [SiH3][C@@H]1C[N@@]1C1CCC1: 78.5
- C[Si](C)(C)C=C=CN: 36.0
- C#CCC[C@@H]([SiH3])CN: 74.1